Geometry and vibrations of Cc1ccc([C@@H]2C(=O)OC[C@@H]2C)cc1, C12H14O2 (calculated, gas phase, Å, at the energy minimum)

Frequencies (harmonic, cm-1): 30, 42, 61, 78, 148, 176, 191, 249, 264, 301, 332, 370, 384, 413, 481, 536, 566, 601, 651, 704, 724, 728, 800, 814, 846, 854, 871, 919, 956, 963, 976, 985, 1010, 1038, 1043, 1064, 1066, 1110, 1135, 1166, 1186, 1208, 1219, 1245, 1250, 1262, 1300, 1319, 1343, 1366, 1380, 1401, 1418, 1425, 1445, 1497, 1501, 1502, 1506, 1528, 1559, 1622, 1667, 1846, 3015, 3035, 3039, 3052, 3080, 3106, 3111, 3126, 3128, 3129, 3160, 3173, 3180, 3206
Zero-point energy: 617.2 kJ/mol
Entropy at 298.15 K (vibrations below 60 cm^-1 counted as 60): 471.9 J/(mol K)
Rotational constants (GHz): 1.614, 0.406, 0.372

28
C12H14O2
H -2.9229 -1.9752 0.3658
C -0.4777 0.3085 -0.2262
H -1.2325 -4.0274 -2.2144
H 2.6066 0.4270 0.5493
H 1.4880 -0.6916 1.3252
H -2.7789 -3.2416 -2.5063
C 0.1202 -0.3146 -1.3192
C -2.0678 -1.5161 -0.1134
H 0.9615 0.1503 -1.8126
H 1.0614 3.5193 2.1160
C -1.5800 -0.3072 0.3661
H 2.6620 2.7464 2.0477
H 2.6472 0.2190 2.3014
C 1.6650 2.7610 1.6152
C -0.3722 -1.5244 -1.7964
H -0.7881 2.1950 0.6961
C 0.0580 1.5704 0.3870
H 0.1067 -1.9912 -2.6477
C -1.4706 -2.1450 -1.2051
C 1.9885 0.2687 1.4349
C -2.0176 -3.4340 -1.7494
O 1.8026 3.1302 0.2325
H -2.0613 0.1628 1.2154
C 0.8902 2.4664 -0.5201
C 0.9826 1.3971 1.6057
H 0.4037 1.2472 2.5164
O 0.8025 2.6284 -1.7013
H -2.4770 -4.0294 -0.9624